Computed positions (Å) and forces (eV/Å, ±0.009), distorted molecules. Atoms in the order of the SMILES, hydrogens last

# O=CC/C=C/COP(=O)(O)O

Energy above the relaxed shape: 5.155 eV

atom,x (Å),y (Å),z (Å),Fx (eV/Å),Fy (eV/Å),Fz (eV/Å)
O1,-0.196,2.302,0.881,0.098,-0.148,0.188
C2,-1.163,2.505,0.183,-0.014,-0.056,-0.079
C3,-1.762,1.508,-0.775,-0.054,-0.018,0.019
C4,-0.882,0.330,-1.028,0.153,0.038,-0.113
C5,-1.056,-0.864,-0.463,0.033,-0.065,0.134
C6,-0.071,-1.975,-0.645,-0.396,0.324,-0.445
O7,0.790,-2.078,0.506,-3.212,-4.348,0.905
P8,1.708,-1.104,1.084,1.983,8.206,-16.033
O9,2.305,-0.301,-0.527,-2.080,-2.577,5.382
O10,2.887,-1.726,1.576,5.182,-4.218,4.907
O11,1.256,0.090,1.763,-2.149,2.799,5.254
H12,-1.681,3.476,0.244,0.037,-0.012,-0.006
H13,-2.721,1.208,-0.342,-0.020,0.019,0.013
H14,-2.000,2.047,-1.696,0.013,-0.013,0.014
H15,-0.010,0.489,-1.655,0.082,-0.049,0.109
H16,-1.886,-1.035,0.216,-0.044,-0.020,-0.008
H17,0.539,-1.805,-1.530,0.321,0.116,0.320
H18,-0.560,-2.943,-0.715,0.032,-0.003,0.141
H19,3.566,-1.158,1.947,0.103,0.003,-0.126
H20,0.802,0.847,1.351,-0.065,0.021,-0.575

Bond to hydrogen, length, relaxed length, force on H away from its neighbour:
C2–H12 1.102 1.102 -0.028
C3–H13 1.094 1.094 0.017
C3–H14 1.093 1.093 -0.021
C4–H15 1.086 1.086 -0.004
C5–H16 1.086 1.086 0.032
C6–H17 1.088 1.088 -0.062
C6–H18 1.087 1.087 -0.021
O10–H19 0.960 0.960 0.026
O11–H20 0.974 0.974 0.290

# N#CC[C@H]1C(=O)N[C@H]1C(F)F

Energy above the relaxed shape: 1.433 eV

atom,x (Å),y (Å),z (Å),Fx (eV/Å),Fy (eV/Å),Fz (eV/Å)
N1,-0.237,-0.664,-3.262,1.042,1.036,2.281
C2,0.305,-0.165,-2.336,-1.243,-1.426,-3.549
C3,1.026,0.460,-1.296,1.819,-0.229,3.887
C4,0.882,-0.443,0.100,0.373,0.071,-3.159
C5,1.306,0.283,1.395,-13.587,-7.111,-5.288
O6,2.219,0.716,1.770,11.642,6.063,5.325
N7,-0.039,-0.009,1.872,2.163,0.498,0.771
C8,-0.529,-0.660,0.697,0.621,2.280,-0.823
C9,-1.679,0.148,0.108,-0.159,-0.032,0.248
F10,-1.415,1.484,0.060,0.201,-0.430,-0.199
F11,-2.723,0.013,0.959,-0.388,-0.070,0.454
H12,2.155,0.522,-1.405,-1.480,-0.156,-0.523
H13,0.665,1.471,-1.065,-0.020,-0.367,-0.282
H14,1.391,-1.422,-0.087,-0.226,0.900,0.235
H15,-0.442,0.160,2.760,-0.617,0.031,0.731
H16,-0.827,-1.674,0.721,-0.302,-1.103,0.473
H17,-2.035,-0.196,-0.847,0.162,0.046,-0.582

Bond to hydrogen, length, relaxed length, force on H away from its neighbour:
C3–H12 1.136 1.089 -1.429
C3–H13 1.098 1.087 -0.391
C4–H14 1.119 1.087 -0.929
N7–H15 0.990 1.007 0.912
C8–H16 1.057 1.090 1.154
C9–H17 1.076 1.090 0.448

# N#CCNC(=O)N[C@H]1CO1

Energy above the relaxed shape: 1.326 eV

atom,x (Å),y (Å),z (Å),Fx (eV/Å),Fy (eV/Å),Fz (eV/Å)
N1,0.909,3.317,1.870,5.869,4.068,8.990
C2,0.360,2.928,1.026,-6.277,-3.649,-8.987
C3,-0.383,2.374,-0.133,-0.866,4.194,-0.508
N4,-0.357,1.017,-0.128,0.643,-5.582,-0.206
C5,0.791,0.376,-0.736,-6.938,-3.861,4.306
O6,1.537,0.964,-1.339,5.940,4.089,-4.223
N7,0.807,-1.034,-0.594,-0.124,1.758,0.488
C8,-0.388,-1.731,-0.289,-0.076,-0.683,-0.977
C9,-0.325,-2.842,0.672,1.228,-1.717,-0.978
O10,-0.878,-1.632,1.041,-0.151,1.089,0.647
H11,-1.459,2.773,-0.193,1.585,-0.465,0.491
H12,0.119,2.842,-1.039,-0.520,-1.034,0.864
H13,-0.846,0.430,0.592,0.690,1.400,-0.918
H14,1.588,-1.415,-1.106,-0.398,-0.464,0.121
H15,-1.179,-1.683,-1.064,0.429,-0.094,0.700
H16,0.691,-3.141,1.027,-0.960,0.633,0.058
H17,-0.998,-3.691,0.549,-0.074,0.316,0.132

Bond to hydrogen, length, relaxed length, force on H away from its neighbour:
C3–H11 1.149 1.087 -1.671
C3–H12 1.137 1.086 -1.344
N4–H13 1.050 1.008 -1.734
N7–H14 1.009 1.007 -0.194
C8–H15 1.108 1.085 -0.800
C9–H16 1.117 1.081 -1.024
C9–H17 1.090 1.082 -0.215

# CP(C)/C=C/[C@H]1C[C@H]1c1ccc(C(F)(F)F)cc1

Energy above the relaxed shape: 1.728 eV

atom,x (Å),y (Å),z (Å),Fx (eV/Å),Fy (eV/Å),Fz (eV/Å)
C1,-2.949,-0.484,2.758,1.698,2.482,0.001
P2,-1.593,-1.591,2.302,-0.334,-1.614,0.297
C3,-1.402,-2.470,3.968,2.009,3.827,0.096
C4,-0.191,-0.511,2.360,-0.360,1.827,1.540
C5,0.604,-0.372,1.301,1.472,0.911,2.044
C6,1.825,0.486,1.382,-0.059,-1.728,-4.333
C7,3.078,0.017,0.518,-1.195,3.307,2.180
C8,2.248,1.196,0.033,-1.487,-4.748,0.884
C9,1.357,1.003,-1.114,0.575,-0.616,-3.388
C10,1.790,0.259,-2.273,0.892,-0.717,1.649
C11,0.945,0.018,-3.385,3.724,-0.894,1.101
C12,-0.229,0.609,-3.449,-3.006,2.587,0.467
C13,-1.123,0.488,-4.643,-0.260,0.189,0.841
F14,-1.954,1.576,-4.807,0.743,-1.611,0.143
F15,-0.389,0.370,-5.730,-0.094,-0.022,-0.867
F16,-1.854,-0.644,-4.515,-0.290,0.775,-0.475
C17,-0.612,1.465,-2.399,-3.363,0.751,-1.385
C18,0.114,1.641,-1.284,2.387,-1.429,0.123
H19,-2.669,0.092,3.652,0.062,-0.077,-0.030
H20,-3.835,-0.951,3.001,-1.885,-1.314,0.204
H21,-3.127,0.284,1.985,0.018,-0.556,0.107
H22,-2.275,-2.969,4.163,-1.946,-1.547,0.513
H23,-1.280,-1.634,4.789,-0.077,-1.622,-1.397
H24,-0.514,-3.089,3.933,-0.071,-0.215,0.159
H25,-0.074,0.200,3.252,0.028,-1.118,-1.108
H26,0.417,-1.021,0.504,0.070,-0.646,-1.475
H27,1.942,1.077,2.221,0.415,0.776,1.629
H28,2.954,-0.887,0.027,0.047,-1.471,-0.696
H29,4.012,0.300,0.993,0.021,-0.498,-0.354
H30,2.585,2.098,0.272,1.514,3.753,0.362
H31,2.820,-0.249,-2.240,-1.729,0.894,-0.119
H32,1.360,-0.579,-4.166,-0.054,-0.317,-0.507
H33,-1.619,2.017,-2.463,1.715,-0.971,-0.061
H34,-0.173,2.251,-0.521,-1.173,1.651,1.855

Bond to hydrogen, length, relaxed length, force on H away from its neighbour:
C1–H19 1.100 1.091 -0.049
C1–H20 1.031 1.090 2.264
C1–H21 1.104 1.089 -0.465
C3–H22 1.024 1.091 2.510
C3–H23 1.178 1.091 -2.133
C3–H24 1.083 1.089 0.060
C4–H25 1.147 1.089 -1.552
C5–H26 1.045 1.085 1.514
C6–H27 1.033 1.082 1.814
C7–H28 1.036 1.082 1.608
C7–H29 1.085 1.079 -0.267
C8–H30 0.992 1.083 4.014
C10–H31 1.149 1.082 -1.949
C11–H32 1.067 1.081 0.527
C17–H33 1.150 1.079 -1.964
C18–H34 1.018 1.082 2.710

# FC(F)(F)/C=C\C=N/Cl

Energy above the relaxed shape: 2.349 eV

atom,x (Å),y (Å),z (Å),Fx (eV/Å),Fy (eV/Å),Fz (eV/Å)
F1,0.176,-0.737,-2.100,-0.661,0.832,-1.730
C2,-0.998,-0.249,-1.617,5.553,-0.002,7.157
F3,-1.790,0.291,-2.419,-1.695,-0.216,-2.253
F4,-1.395,-1.337,-0.906,-1.993,0.114,-1.052
C5,-0.594,0.829,-0.435,-2.558,-2.223,-4.686
C6,0.131,0.653,0.607,2.622,-5.956,-2.241
C7,0.983,-0.540,0.912,-5.737,-1.521,-6.167
N8,1.537,-0.971,1.878,4.200,-0.194,5.695
Cl9,1.994,0.395,2.961,0.005,-0.177,0.522
H10,-1.157,1.688,-0.609,-0.641,1.586,0.162
H11,0.248,1.390,1.178,0.841,5.761,4.848
H12,0.757,-1.541,0.365,0.062,1.997,-0.254

Bond to hydrogen, length, relaxed length, force on H away from its neighbour:
C5–H10 1.042 1.080 1.627
C6–H11 0.940 1.080 7.569
C7–H12 1.163 1.084 -1.612

# Cc1ccc([C@H](O)/C=C\C(=O)CC#N)cc1

Energy above the relaxed shape: 2.357 eV

atom,x (Å),y (Å),z (Å),Fx (eV/Å),Fy (eV/Å),Fz (eV/Å)
C1,-2.444,-0.233,3.907,5.677,1.454,2.681
C2,-1.670,0.206,2.690,-1.428,0.020,-0.722
C3,-0.290,0.037,2.608,0.630,1.689,-4.104
C4,0.414,0.453,1.394,-10.010,0.961,1.449
C5,-0.367,1.033,0.322,1.768,-0.517,0.444
C6,0.339,1.460,-0.964,-3.795,2.985,0.893
O7,-0.258,2.764,-1.493,0.868,-0.972,1.213
C8,0.043,0.577,-2.038,2.631,-3.602,-0.663
C9,0.788,-0.509,-2.399,0.514,-0.236,-1.119
C10,2.171,-0.841,-1.835,-1.453,-0.686,-2.214
O11,2.611,-0.336,-0.860,0.862,0.834,1.854
C12,3.074,-1.860,-2.645,-2.483,3.157,-1.425
C13,2.301,-2.951,-3.082,-3.873,-6.321,-3.167
N14,1.678,-3.900,-3.533,2.947,4.663,2.326
C15,-1.715,1.194,0.396,-2.487,-1.346,3.590
C16,-2.413,0.747,1.606,1.022,0.461,-0.714
H17,-1.790,-0.982,4.455,-0.821,0.511,-0.641
H18,-2.452,0.597,4.675,-0.605,-0.667,-0.963
H19,-3.323,-0.668,3.744,-3.672,-1.320,-0.777
H20,0.298,-0.397,3.341,0.702,-0.763,1.577
H21,1.342,0.374,1.260,7.322,-0.823,-0.720
H22,1.297,1.617,-0.680,3.184,0.334,0.022
H23,-0.160,3.430,-0.789,-0.023,-0.474,-0.370
H24,-0.872,0.642,-2.509,-1.818,0.636,-0.868
H25,0.464,-1.128,-3.293,0.290,0.736,1.363
H26,3.399,-1.285,-3.550,0.192,-0.536,0.825
H27,3.813,-2.185,-2.030,2.454,-0.566,1.596
H28,-2.339,1.625,-0.338,-0.093,0.417,-0.997
H29,-3.533,0.839,1.730,1.499,-0.032,-0.368

Bond to hydrogen, length, relaxed length, force on H away from its neighbour:
C1–H17 1.135 1.089 -1.119
C1–H18 1.131 1.090 -1.139
C1–H19 0.994 1.089 3.951
C3–H20 1.035 1.082 1.835
C4–H21 0.941 1.081 7.393
C6–H22 1.011 1.088 3.074
O7–H23 0.974 0.960 -0.594
C8–H24 1.031 1.084 2.050
C9–H25 1.135 1.082 -1.558
C12–H26 1.120 1.093 -0.886
C12–H27 1.015 1.086 2.935
C15–H28 1.055 1.081 0.919
C16–H29 1.131 1.083 -1.528